Computed isomers (isolated molecules, 298.15 K, ±1.4 kJ/mol):

**C7H10O2S**

isomer	enthalpy above the lowest of these (kJ/mol)
CC(=O)CC(=O)/C=C/CS	0
CSCC(=O)/C=C\CC=O	38

**C6H9F3N2O3**

isomer	enthalpy above the lowest of these (kJ/mol)
N[C@@H]1CCO[C@H]([N+](=O)[O-])[C@H]1C(F)(F)F	0
N[C@@H]1CCO[C@@H]([N+](=O)[O-])[C@@H]1C(F)(F)F	4
N[C@@H]1CCO[C@@H]([N+](=O)[O-])[C@H]1C(F)(F)F	5
N[C@@H]1CCO[C@H]([N+](=O)[O-])[C@@H]1C(F)(F)F	20